## Heats of reaction, calculated (gas phase, 298.15 K, machine-learned potential, ±3 kJ/mol)

reaction	type	reaction enthalpy (kJ/mol)	Gibbs energy of reaction (kJ/mol)	log10 K
N#CC1CCC(C(F)=CC2CCCC2)C1 + ClCl (chlorine) ⇌ N#CC1CCC(C(F)=CC2CCCC2Cl)C1 + Cl (hydrogen chloride)	chlorination of a saturated carbon	-131	-125	22.0
CC(N)(O)c1ccc(C#N)cc1 + ClCl (chlorine) ⇌ CC(N)(O)c1ccc(C#N)c(Cl)c1 + Cl (hydrogen chloride)	chlorination of the aromatic ring	-114	-111	19.5
C[Si](C)(C)NC(=O)O + CO (methanol) ⇌ COC(=O)N[Si](C)(C)C + O (water)	esterification with methanol	-18	-14	2.4
CC1NC(NCO)C(NC(=O)c2ccccc2S(C)(=O)=O)CO1 + ClCl (chlorine) ⇌ CC1NC(NC(O)Cl)C(NC(=O)c2ccccc2S(C)(=O)=O)CO1 + Cl (hydrogen chloride)	chlorination of a saturated carbon	-141	-139	24.4
c1csc([SiH2]OCC2CO2)c1 + O[N+](=O)[O-] (nitric acid) ⇌ O=[N+]([O-])c1ccsc1[SiH2]OCC1CO1 + O (water)	nitration of the aromatic ring with nitric acid	-130	-120	21.0
CC(=O)c1nccc(C(C)C)n1 + C (methane) ⇌ CC (ethane) + CCc1ccnc(C(C)=O)n1	exchange of groups with methane	19	14	-2.4